# Effects of one substituent, computed (gas phase, 298.15 K, machine-learned potential, ±2 kJ/mol)

## Bond dissociation enthalpy

substituent: molecule; product; bond dissociation enthalpy (kJ/mol)
methyl: CCCCCCC1CC1; [CH2]CCCC + [CH2]C1CC1; 358.2
ethyl: CCCCCCCC1CC1; [CH2]CCCCC + [CH2]C1CC1; 358.5
acetyl: CC(=O)CCCCCC1CC1; [CH2]CCCC(C)=O + [CH2]C1CC1; 359.8
dimethylamino: CN(C)CCCCCC1CC1; [CH2]CCCN(C)C + [CH2]C1CC1; 360.3
chloro: ClCCCCCC1CC1; [CH2]CCCCl + [CH2]C1CC1; 360.4
isopropyl: CC(C)CCCCCC1CC1; [CH2]CCCC(C)C + [CH2]C1CC1; 360.6
vinyl: C=CCCCCCC1CC1; [CH2]CCCC=C + [CH2]C1CC1; 360.8
cyano: N#CCCCCCC1CC1; [CH2]CCCC#N + [CH2]C1CC1; 360.8
ethynyl: C#CCCCCCC1CC1; C#CCCC[CH2] + [CH2]C1CC1; 360.9
amino: NCCCCCC1CC1; [CH2]CCCN + [CH2]C1CC1; 361.0
trifluoromethyl: FC(F)(F)CCCCCC1CC1; [CH2]CCCC(F)(F)F + [CH2]C1CC1; 361.3
nitro: O=[N+]([O-])CCCCCC1CC1; [CH2]CCC[N+](=O)[O-] + [CH2]C1CC1; 361.3

dimethylamino: C=Cc1cc2ccc(N(C)C)cc2o1; C=Cc1cc2c[c]c(N(C)C)cc2o1 + [H]; 466.5
tert-butyl: C=Cc1cc2ccc(C(C)(C)C)cc2o1; C=Cc1cc2c[c]c(C(C)(C)C)cc2o1 + [H]; 467.9
acetyl: C=Cc1cc2ccc(C(C)=O)cc2o1; C=Cc1cc2c[c]c(C(C)=O)cc2o1 + [H]; 470.0
cyclopropyl: C=Cc1cc2ccc(C3CC3)cc2o1; C=Cc1cc2c[c]c(C3CC3)cc2o1 + [H]; 471.1
vinyl: C=Cc1ccc2cc(C=C)oc2c1; C=Cc1[c]cc2cc(C=C)oc2c1 + [H]; 471.2
methyl: C=Cc1cc2ccc(C)cc2o1; C=Cc1cc2c[c]c(C)cc2o1 + [H]; 472.6
aminomethyl: C=Cc1cc2ccc(CN)cc2o1; C=Cc1cc2c[c]c(CN)cc2o1 + [H]; 473.0
methylthio: C=Cc1cc2ccc(SC)cc2o1; C=Cc1cc2c[c]c(SC)cc2o1 + [H]; 473.2
H: C=Cc1cc2ccccc2o1; C=Cc1cc2c[c]ccc2o1 + [H]; 473.7
hydroxy: C=Cc1cc2ccc(O)cc2o1; C=Cc1cc2c[c]c(O)cc2o1 + [H]; 475.9
methoxycarbonyl: C=Cc1cc2ccc(C(=O)OC)cc2o1; C=Cc1cc2c[c]c(C(=O)OC)cc2o1 + [H]; 477.8
acetoxy: C=Cc1cc2ccc(OC(C)=O)cc2o1; C=Cc1cc2c[c]c(OC(C)=O)cc2o1 + [H]; 478.5

## Hydration of the carbonyl group with O

substituent: molecule; product; reaction enthalpy (kJ/mol)
nitro: O=C(CF)C[N+](=O)[O-]; O=[N+]([O-])CC(O)(O)CF; -48.3
methylsulfonyl: CS(=O)(=O)CC(=O)CF; CS(=O)(=O)CC(O)(O)CF; -48.2
dimethylamino: CN(C)CC(=O)CF; CN(C)CC(O)(O)CF; -46.6
carboxy: O=C(O)CC(=O)CF; O=C(O)CC(O)(O)CF; -43.4
fluoro: O=C(CF)CF; OC(O)(CF)CF; -41.5
methoxy: COCC(=O)CF; COCC(O)(O)CF; -41.4
methoxycarbonyl: COC(=O)CC(=O)CF; COC(=O)CC(O)(O)CF; -41.3
cyano: N#CCC(=O)CF; N#CCC(O)(O)CF; -40.3
nitrosooxy: O=NOCC(=O)CF; O=NOCC(O)(O)CF; -40.0
trifluoromethyl: O=C(CF)CC(F)(F)F; OC(O)(CF)CC(F)(F)F; -33.7
phenyl: O=C(CF)Cc1ccccc1; OC(O)(CF)Cc1ccccc1; -33.3
tert-butyl: CC(C)(C)CC(=O)CF; CC(C)(C)CC(O)(O)CF; -17.6